Bond strengths of N#Cc1c[nH]c2cc(-c3ccccc3)ccc12 (computed, gas phase, 298.15 K, ±0.6 kcal/mol)

bond  radicals formed                                         bond dissociation enthalpy (kcal/mol)
C-C   [C]#N + [c]1c[nH]c2cc(-c3ccccc3)ccc12                   143.0
C-H   N#Cc1[c][nH]c2cc(-c3ccccc3)ccc12 + hydrogen atom ([H])  120.6
C-C   N#Cc1c[nH]c2c[c]ccc12 + phenyl radical ([c]1ccccc1)     118.5
C-H   N#Cc1c[nH]c2cc(-c3ccccc3)c[c]c12 + hydrogen atom ([H])  114.3
C-H   N#Cc1c[nH]c2[c]c(-c3ccccc3)ccc12 + hydrogen atom ([H])  114.0
C-H   N#Cc1c[nH]c2cc(-c3ccccc3)[c]cc12 + hydrogen atom ([H])  113.1
C-H   N#Cc1c[nH]c2cc(-c3cc[c]cc3)ccc12 + hydrogen atom ([H])  113.0
C-H   N#Cc1c[nH]c2cc(-c3c[c]ccc3)ccc12 + hydrogen atom ([H])  112.6
C-H   N#Cc1c[nH]c2cc(-c3[c]cccc3)ccc12 + hydrogen atom ([H])  112.3
N-H   N#CC1=C[N]c2cc(-c3ccccc3)ccc21 + hydrogen atom ([H])    91.9